## Calculated electron affinities of radicals (gas phase, 298.15 K, machine-learned potential, ±0.5 kcal/mol)

| radical | anion | electron affinity (kcal/mol) |
| --- | --- | --- |
| CCC=C[CH]C=O | CCC=C[CH-]C=O | 41.7 |
| CC(C)C=C[CH]C=O | CC(C)C=C[CH-]C=O | 41.7 |
| CCC=C[C](C=O)C1CO1 | CCC=C[C-](C=O)C1CO1 | 44.9 |
| CC[C](C=O)C=Cc1ccc(OC)cc1 | CC[C-](C=O)C=Cc1ccc(OC)cc1 | 45.5 |
| CC=C[C](C=O)[Si](C)(C)C | CC=C[C-](C=O)[Si](C)(C)C | 48.1 |
| C[C](C=O)C=CCC(=O)O | C[C-](C=O)C=CCC(=O)O | 49.1 |
| CC(C=O)C=C[CH]C(=O)O | CC(C=O)C=C[CH-]C(=O)O | 49.2 |
| CC(C)C=C[C](Br)C=O | CC(C)C=C[C-](Br)C=O | 49.8 |
| CC(C)C=C[C](C=O)C=O | CC(C)C=C[C-](C=O)C=O | 61.0 |
| CC(C=O)C=CCC([O])=O | CC(C=O)C=CCC(=O)[O-] | 87.7 |